**Enthalpies of homolysis (computed, gas phase, 298.15 K, ±0.5 kcal/mol)**

COP(=O)(O)OCc1ccc(Cl)cc1

bond	radicals formed	enthalpy of homolysis (kcal/mol)
O-P	CO[P](=O)OCc1ccc(Cl)cc1 + [OH]	123.8
O-H	COP([O])(=O)OCc1ccc(Cl)cc1 + [H]	115.1
C-H	COP(=O)(O)OCc1c[c]c(Cl)cc1 + [H]	114.5
O-P	CO[P](=O)O + [O]Cc1ccc(Cl)cc1	113.4
C-H	COP(=O)(O)OCc1[c]cc(Cl)cc1 + [H]	113.4
O-P	C[O] + O=[P](O)OCc1ccc(Cl)cc1	113.0
C-C	[CH2]OP(=O)(O)OC + Clc1cc[c]cc1	104.0
C-H	[CH2]OP(=O)(O)OCc1ccc(Cl)cc1 + [H]	100.4
C-Cl	COP(=O)(O)OCc1cc[c]cc1 + [Cl]	97.0
C-O	[CH3] + [O]P(=O)(O)OCc1ccc(Cl)cc1	92.0
C-H	COP(=O)(O)O[CH]c1ccc(Cl)cc1 + [H]	86.6
C-O	COP([O])(=O)O + [CH2]c1ccc(Cl)cc1	80.0

CC(C)(F)CS(C)(=O)=O

bond	radicals formed	enthalpy of homolysis (kcal/mol)
C-F	C[C](C)CS(C)(=O)=O + [F]	112.4
C-H	[CH2]S(=O)(=O)CC(C)(C)F + [H]	104.6
C-H	[CH2]C(C)(F)CS(C)(=O)=O + [H]	103.3
C-H	CC(C)(F)[CH]S(C)(=O)=O + [H]	101.8
C-C	C[C](C)F + [CH2]S(C)(=O)=O	91.3
C-C	[CH3] + C[C](F)CS(C)(=O)=O	88.2
C-S	CC(C)(F)C[S](=O)=O + [CH3]	72.5
C-S	[CH2]C(C)(C)F + C[S](=O)=O	71.6

C#CC1=CCCS1(=O)=O

bond	radicals formed	enthalpy of homolysis (kcal/mol)
C-C	[C]#C + O=S1(=O)[C]=CCC1	142.6
C-H	[C]#CC1=CCCS1(=O)=O + [H]	132.9
C-H	C#CC1=[C]CCS1(=O)=O + [H]	112.7
C-H	C#CC1=CC[CH]S1(=O)=O + [H]	99.4
C-H	C#CC1=C[CH]CS1(=O)=O + [H]	81.6

CC1CN(CO)CCO1

bond	radicals formed	enthalpy of homolysis (kcal/mol)
O-H	CC1CN(C[O])CCO1 + [H]	105.1
C-H	[CH2]C1CN(CO)CCO1 + [H]	102.9
C-H	CC1CN(CO)C[CH]O1 + [H]	98.1
C-H	C[C]1CN(CO)CCO1 + [H]	96.0
C-H	CC1[CH]N(CO)CCO1 + [H]	94.2
C-H	CC1CN([CH]O)CCO1 + [H]	94.1
C-H	CC1CN(CO)[CH]CO1 + [H]	92.7
C-O	[CH2]N1CCOC(C)C1 + [OH]	90.7
C-C	[CH3] + OCN1C[CH]OCC1	89.8
C-N	CC1C[N]CCO1 + [CH2]O	82.1